Calculated dissociation curves (isolated molecules, molecules kept rigid in the shapes that they have in contact, zero with the same shapes far apart, from a machine-learned potential, ±0.1 kcal/mol)

**CC=C=CC and ethylene oxide (C1CO1), C···C**

| distance (Å) | energy (kcal/mol) |
| --- | --- |
| 3.11 | -1.7 |
| 3.31 | -3.2 |
| 3.51 | -3.5 |
| 3.71 | -3.3 |
| 3.91 | -2.9 |
| 4.21 | -2.2 |
| 4.51 | -1.6 |
| 5.01 | -0.9 |
| 5.51 | -0.5 |
| 6.51 | -0.2 |
| 7.51 | -0.1 |
| 9.51 | 0.0 |

**C=C/C=N/Br and methanol (CO), N···H**

| distance (Å) | energy (kcal/mol) |
| --- | --- |
| 1.62 | -2.6 |
| 1.82 | -5.9 |
| 2.02 | -6.6 |
| 2.22 | -6.2 |
| 2.42 | -5.4 |
| 2.72 | -4.1 |
| 3.02 | -3.1 |
| 3.52 | -1.9 |
| 4.02 | -1.2 |
| 5.02 | -0.5 |
| 6.02 | -0.3 |
| 8.02 | -0.1 |

**fluoroform (FC(F)F) and hydrogen peroxide (OO), C···O**

| distance (Å) | energy (kcal/mol) |
| --- | --- |
| 2.66 | -1.0 |
| 2.86 | -3.6 |
| 3.06 | -4.2 |
| 3.26 | -3.9 |
| 3.46 | -3.3 |
| 3.76 | -2.5 |
| 4.06 | -1.8 |
| 4.56 | -1.1 |
| 5.06 | -0.7 |
| 6.06 | -0.3 |
| 7.06 | -0.2 |
| 9.06 | -0.1 |

**SC1=NNCC1 and acetaldehyde (CC=O), S···O**

| distance (Å) | energy (kcal/mol) |
| --- | --- |
| 3.04 | -3.3 |
| 3.24 | -5.5 |
| 3.44 | -6.0 |
| 3.64 | -5.7 |
| 3.84 | -5.0 |
| 4.14 | -3.9 |
| 4.44 | -2.9 |
| 4.94 | -1.8 |
| 5.44 | -1.1 |
| 6.44 | -0.4 |
| 7.44 | -0.2 |
| 9.44 | -0.1 |